Vibrations of CC(=O)CC(=O)P(C)C, C6H11O2P (computed, isolated molecules, harmonic)

Harmonic vibrations (cm^-1): 43, 52, 87, 145, 154, 160, 172, 185, 215, 252, 298, 381, 437, 509, 528, 580, 687, 726, 745, 815, 833, 885, 911, 926, 967, 986, 1050, 1078, 1171, 1257, 1272, 1322, 1339, 1400, 1459, 1463, 1468, 1473, 1478, 1482, 1485, 1704, 1771, 3039, 3042, 3043, 3066, 3116, 3127, 3132, 3137, 3142, 3144, 3166
Zero-point energy: 422 kJ/mol
Entropy at 298.15 K (vibrations below 60 cm^-1 counted as 60): 447.0 J/(mol K)
Rotational constants (GHz): 2.246, 0.917, 0.758